Isomers of C14H17FO (computed, isolated molecules, 298.15 K, ±1.1 kJ/mol)

isomer	ΔH relative to the lowest isomer listed (kJ/mol)
OCC[C@@H]1CCC=C[C@@H]1c1ccc(F)cc1	6.7
OCC[C@@H]1CCC=C[C@H]1c1ccc(F)cc1	0.0